Electron affinities of radicals (calculated, gas phase, 298.15 K, ±0.5 kcal/mol)

radical: anion | electron affinity (kcal/mol)
- [CH2]C(=O)c1csc(Cc2ccccc2)n1: [CH2-]C(=O)c1csc(Cc2ccccc2)n1 | 48.2
- [CH2]C(=O)c1csc(Cl)n1: [CH2-]C(=O)c1csc(Cl)n1 | 52.3
- [CH2]C(=O)c1csc(F)n1: [CH2-]C(=O)c1csc(F)n1 | 51.8
- [CH2]C(=O)c1csc(N(C)C)n1: [CH2-]C(=O)c1csc(N(C)C)n1 | 44.8
- [CH2]C(=O)c1csc(N)n1: [CH2-]C(=O)c1csc(N)n1 | 45.7
- CC(=O)c1csc([NH])n1: CC(=O)c1csc([NH-])n1 | 56.6
- [CH2]C(=O)c1csc(O)n1: [CH2-]C(=O)c1csc(O)n1 | 48.8
- CC(=O)c1csc([O])n1: CC(=O)c1csc([O-])n1 | 70.7
- [CH2]C(=O)c1csc([N+](=O)[O-])n1: [CH2-]C(=O)c1csc([N+](=O)[O-])n1 | 58.8
- [CH2]C(=O)c1cscn1: [CH2-]C(=O)c1cscn1 | 47.9